Conformers of C[Si](C)(C)CC(=O)/C=C\Br, calculated (isolated molecules, atoms numbered as in the SMILES, hydrogens last, ±0.004 eV)

| conformer | shape | ΔE (eV) |
| --- | --- | --- |
| 1 | C1-Si2-C5-C6 160°; Si2-C5-C6-O7 81°; C5-C6-C8-C9 3° | 0.000 |
| 2 | C1-Si2-C5-C6 53°; Si2-C5-C6-O7 83°; C5-C6-C8-C9 144° | 0.024 |
| 3 | C1-Si2-C5-C6 60°; Si2-C5-C6-O7 87°; C5-C6-C8-C9 -178° | 0.024 |
| 4 | C1-Si2-C5-C6 -62°; Si2-C5-C6-O7 0°; C5-C6-C8-C9 0° | 0.084 |